**Enthalpies of homolysis, computed (gas phase, 298.15 K, some bonds left out, ±0.019 eV)**

**CC=CBr**

| bond | radicals formed | enthalpy of homolysis (eV) |
| --- | --- | --- |
| C-C | methyl radical, [CH3] + [CH]=CBr | 4.391 |
| C-Br | [CH]=CC + bromine atom, [Br] | 3.515 |
| C-H | [CH2]C=CBr + hydrogen atom, [H] | 3.753 |
| C-H | C[C]=CBr + hydrogen atom, [H] | 4.599 |
| C-H | CC=[C]Br + hydrogen atom, [H] | 4.728 |

**CC(C)NC(=O)O**

| bond | radicals formed | enthalpy of homolysis (eV) |
| --- | --- | --- |
| C-C | methyl radical, [CH3] + C[CH]NC(=O)O | 3.668 |
| C-N | isopropyl radical, C[CH]C + [NH]C(=O)O | 4.216 |
| C-N | CC(C)[NH] + O=[C]O | 4.438 |
| C-O | CC(C)N[C]=O + hydroxyl radical, [OH] | 4.728 |
| C-H | [CH2]C(C)NC(=O)O + hydrogen atom, [H] | 4.434 |
| C-H | C[C](C)NC(=O)O + hydrogen atom, [H] | 4.116 |
| N-H | CC(C)[N]C(=O)O + hydrogen atom, [H] | 4.704 |
| O-H | CC(C)NC([O])=O + hydrogen atom, [H] | 4.771 |

**Nc1c(Br)noc1O**

| bond | radicals formed | enthalpy of homolysis (eV) |
| --- | --- | --- |
| C-N | amino radical, [NH2] + Oc1[c]c(Br)no1 | 4.833 |
| C-Br | Nc1[c]noc1O + bromine atom, [Br] | 3.622 |
| C-O | Nc1[c]onc1Br + hydroxyl radical, [OH] | 5.208 |
| N-H | [NH]c1c(Br)noc1O + hydrogen atom, [H] | 3.707 |
| O-H | Nc1c(Br)noc1[O] + hydrogen atom, [H] | 2.834 |

**CC(=O)C(O)[SiH3]**

| bond | radicals formed | enthalpy of homolysis (eV) |
| --- | --- | --- |
| C-C | methyl radical, [CH3] + O=[C]C(O)[SiH3] | 3.789 |
| C-C | acetyl radical, C[C]=O + O[CH][SiH3] | 3.377 |
| C-O | CC(=O)[CH][SiH3] + hydroxyl radical, [OH] | 3.747 |
| C-Si | CC(=O)[CH]O + [SiH3] | 2.799 |
| C-H | [CH2]C(=O)C(O)[SiH3] + hydrogen atom, [H] | 4.176 |
| C-H | CC(=O)[C](O)[SiH3] + hydrogen atom, [H] | 3.421 |
| O-H | CC(=O)C([O])[SiH3] + hydrogen atom, [H] | 4.298 |
| Si-H | CC(=O)C(O)[SiH2] + hydrogen atom, [H] | 4.004 |

**C=Cc1coc(Cl)n1**

| bond | radicals formed | enthalpy of homolysis (eV) |
| --- | --- | --- |
| C-C | vinyl radical, [CH]=C + Clc1n[c]co1 | 5.419 |
| C-Cl | C=Cc1co[c]n1 + chlorine atom, [Cl] | 4.311 |
| C-H | [CH]=Cc1coc(Cl)n1 + hydrogen atom, [H] | 4.899 |
| C-H | C=[C]c1coc(Cl)n1 + hydrogen atom, [H] | 4.661 |
| C-H | C=Cc1[c]oc(Cl)n1 + hydrogen atom, [H] | 5.279 |

**COOCC1CCC1**

| bond | radicals formed | enthalpy of homolysis (eV) |
| --- | --- | --- |
| C-O | methyl radical, [CH3] + [O]OCC1CCC1 | 2.880 |
| O-O | methoxy radical, C[O] + [O]CC1CCC1 | 1.635 |
| C-O | CO[O] + [CH2]C1CCC1 | 2.942 |
| C-H | COOC[C]1CCC1 + hydrogen atom, [H] | 4.264 |
| C-H | COOCC1[CH]CC1 + hydrogen atom, [H] | 4.355 |
| C-H | COOCC1C[CH]C1 + hydrogen atom, [H] | 4.321 |

**COc1csnn1**

| bond | radicals formed | enthalpy of homolysis (eV) |
| --- | --- | --- |
| C-O | methyl radical, [CH3] + [O]c1csnn1 | 2.738 |
| C-O | methoxy radical, C[O] + [c]1csnn1 | 4.597 |
| C-H | [CH2]Oc1csnn1 + hydrogen atom, [H] | 4.297 |
| C-H | COc1[c]snn1 + hydrogen atom, [H] | 5.205 |

**CNc1ccco1**

| bond | radicals formed | enthalpy of homolysis (eV) |
| --- | --- | --- |
| C-N | methyl radical, [CH3] + [NH]c1ccco1 | 2.636 |
| C-N | C[NH] + [c]1ccco1 | 4.697 |
| C-H | [CH2]Nc1ccco1 + hydrogen atom, [H] | 4.025 |
| N-H | C[N]c1ccco1 + hydrogen atom, [H] | 3.382 |
| C-H | CNc1[c]cco1 + hydrogen atom, [H] | 5.235 |
| C-H | CNc1c[c]co1 + hydrogen atom, [H] | 5.176 |
| C-H | CNc1cc[c]o1 + hydrogen atom, [H] | 5.224 |